**Calculated electron affinities of radicals (gas phase, 298.15 K, machine-learned potential, ±0.5 kcal/mol)**

radical: anion | electron affinity (kcal/mol)
- CCc1cnccc1C([O])=O: CCc1cnccc1C(=O)[O-] | 90.0